# Conformers, computed (gas phase, atoms numbered as in the SMILES, hydrogens last, machine-learned potential, ±0.1 kcal/mol)

## N#CC1CN([C@H](Cc2cnc3c(n2)CC3)C(F)(F)F)C1

{"conformer": "1", "shape": "C4-N5-C6-C7 -171°; N5-C6-C7-C8 73°; C6-C7-C8-C9 -128°; N5-C6-C16-F17 -57°", "relative_energy_kcal_per_mol": 0.00}
{"conformer": "2", "shape": "C4-N5-C6-C7 -165°; N5-C6-C7-C8 167°; C6-C7-C8-C9 122°; N5-C6-C16-F17 66°", "relative_energy_kcal_per_mol": 0.58}
{"conformer": "3", "shape": "C4-N5-C6-C7 -59°; N5-C6-C7-C8 -55°; C6-C7-C8-C9 -97°; N5-C6-C16-F17 -65°", "relative_energy_kcal_per_mol": 1.10}
{"conformer": "4", "shape": "C4-N5-C6-C7 -173°; N5-C6-C7-C8 74°; C6-C7-C8-C9 -128°; N5-C6-C16-F17 63°", "relative_energy_kcal_per_mol": 1.22}
{"conformer": "5", "shape": "C4-N5-C6-C7 -166°; N5-C6-C7-C8 166°; C6-C7-C8-C9 122°; N5-C6-C16-F17 -174°", "relative_energy_kcal_per_mol": 1.56}

## C#C[C@]1(S(C)(=O)=O)CCSC[C@H]1C[C@H]1CCC[C@@H]([N+](=O)[O-])C1

{"conformer": "1", "shape": "C2-C3-S4-C5 -41°; C11-C12-C13-C14 -111°; C12-C13-C14-C15 65°; C17-C18-N19-O20 -115°; C2 on C3 axial; S4 on C3 equatorial; C13 on C12 axial; C13 on C14 equatorial; N19 on C18 equatorial", "relative_energy_kcal_per_mol": 0.00}
{"conformer": "2", "shape": "C2-C3-S4-C5 -61°; C11-C12-C13-C14 -84°; C12-C13-C14-C15 164°; C17-C18-N19-O20 -113°; C2 on C3 equatorial; S4 on C3 axial; C13 on C12 equatorial; C13 on C14 equatorial; N19 on C18 equatorial", "relative_energy_kcal_per_mol": 1.67}
{"conformer": "3", "shape": "C2-C3-S4-C5 57°; C11-C12-C13-C14 -122°; C12-C13-C14-C15 68°; C17-C18-N19-O20 68°; C2 on C3 axial; S4 on C3 equatorial; C13 on C12 axial; C13 on C14 equatorial; N19 on C18 equatorial", "relative_energy_kcal_per_mol": 1.68}
{"conformer": "4", "shape": "C2-C3-S4-C5 35°; C11-C12-C13-C14 -65°; C12-C13-C14-C15 108°; C17-C18-N19-O20 -116°; C2 on C3 equatorial; S4 on C3 axial; C13 on C12 equatorial; C13 on C14 equatorial; N19 on C18 equatorial", "relative_energy_kcal_per_mol": 3.35}

## C#C[C@]1(S(C)(=O)=O)CCSC[C@H]1C[C@@H]1CCC[C@H]([N+](=O)[O-])C1

{"conformer": "1", "shape": "C2-C3-S4-C5 -64°; C11-C12-C13-C14 -174°; C12-C13-C14-C15 -178°; C17-C18-N19-O20 -54°; C2 on C3 equatorial; S4 on C3 axial; C13 on C12 equatorial; C13 on C14 equatorial; N19 on C18 equatorial", "relative_energy_kcal_per_mol": 0.00}
{"conformer": "2", "shape": "C2-C3-S4-C5 -65°; C11-C12-C13-C14 -67°; C12-C13-C14-C15 -58°; C17-C18-N19-O20 -63°; C2 on C3 equatorial; S4 on C3 axial; C13 on C12 equatorial; C13 on C14 equatorial; N19 on C18 equatorial", "relative_energy_kcal_per_mol": 0.69}
{"conformer": "3", "shape": "C2-C3-S4-C5 -67°; C11-C12-C13-C14 -73°; C12-C13-C14-C15 -69°; C17-C18-N19-O20 -47°", "relative_energy_kcal_per_mol": 3.10}
{"conformer": "4", "shape": "C2-C3-S4-C5 -67°; C11-C12-C13-C14 -69°; C12-C13-C14-C15 90°; C17-C18-N19-O20 -57°; C2 on C3 equatorial; S4 on C3 axial; C13 on C12 equatorial; C13 on C14 equatorial; N19 on C18 equatorial", "relative_energy_kcal_per_mol": 3.73}
{"conformer": "5", "shape": "C2-C3-S4-C5 162°; C11-C12-C13-C14 -62°; C12-C13-C14-C15 -58°; C17-C18-N19-O20 -62°; C2 on C3 equatorial; S4 on C3 axial; C13 on C12 equatorial; C13 on C14 equatorial; N19 on C18 equatorial", "relative_energy_kcal_per_mol": 5.84}

## C#C[C@]1(S(C)(=O)=O)CCSC[C@H]1C[C@@H]1CCC[C@@H]([N+](=O)[O-])C1

{"conformer": "1", "shape": "C2-C3-S4-C5 57°; C11-C12-C13-C14 -125°; C12-C13-C14-C15 -169°; C17-C18-N19-O20 -34°; C2 on C3 axial; S4 on C3 equatorial; C13 on C12 axial; C13 on C14 equatorial; N19 on C18 axial", "relative_energy_kcal_per_mol": 0.00}
{"conformer": "2", "shape": "C2-C3-S4-C5 -39°; C11-C12-C13-C14 -108°; C12-C13-C14-C15 -171°; C17-C18-N19-O20 170°; C2 on C3 axial; S4 on C3 equatorial; C13 on C12 axial; C13 on C14 equatorial; N19 on C18 axial", "relative_energy_kcal_per_mol": 1.10}
{"conformer": "3", "shape": "C2-C3-S4-C5 67°; C11-C12-C13-C14 -52°; C12-C13-C14-C15 -57°; C17-C18-N19-O20 171°; C2 on C3 axial; S4 on C3 equatorial; C13 on C12 axial; C13 on C14 equatorial; N19 on C18 axial", "relative_energy_kcal_per_mol": 1.72}
{"conformer": "4", "shape": "C2-C3-S4-C5 -156°; C11-C12-C13-C14 -54°; C12-C13-C14-C15 -53°; C17-C18-N19-O20 50°; C2 on C3 axial; S4 on C3 equatorial; C13 on C12 axial; C13 on C14 axial; N19 on C18 equatorial", "relative_energy_kcal_per_mol": 3.58}

## C#C[C@]1(S(C)(=O)=O)CCSC[C@@H]1C[C@H]1CCC[C@H]([N+](=O)[O-])C1

{"conformer": "1", "shape": "C2-C3-S4-C5 -54°; C11-C12-C13-C14 73°; C12-C13-C14-C15 62°; C17-C18-N19-O20 -57°", "relative_energy_kcal_per_mol": 0.00}
{"conformer": "2", "shape": "C2-C3-S4-C5 -71°; C11-C12-C13-C14 65°; C12-C13-C14-C15 55°; C17-C18-N19-O20 88°", "relative_energy_kcal_per_mol": 1.29}
{"conformer": "3", "shape": "C2-C3-S4-C5 -69°; C11-C12-C13-C14 67°; C12-C13-C14-C15 54°; C17-C18-N19-O20 111°", "relative_energy_kcal_per_mol": 2.20}
{"conformer": "4", "shape": "C2-C3-S4-C5 -69°; C11-C12-C13-C14 57°; C12-C13-C14-C15 61°; C17-C18-N19-O20 -64°", "relative_energy_kcal_per_mol": 2.80}
{"conformer": "5", "shape": "C2-C3-S4-C5 42°; C11-C12-C13-C14 -68°; C12-C13-C14-C15 66°; C17-C18-N19-O20 -91°", "relative_energy_kcal_per_mol": 3.33}

## COc1ccc(/C=[O+]\[O-])cc1

{"conformer": "1", "shape": "C1-O2-C3-C4 180°; C5-C6-C7-O8 -180°", "relative_energy_kcal_per_mol": 0.00}
{"conformer": "2", "shape": "C1-O2-C3-C4 0°; C5-C6-C7-O8 180°", "relative_energy_kcal_per_mol": 0.50}